**Conformers, computed (isolated molecules, atoms numbered as in the SMILES, hydrogens last, machine-learned potential, ±0.004 eV)**

Clc1ccc(/C=C\[C@H]2C[C@@H]2Br)cc1:

conformer,shape,ΔE (eV)
1,C4-C5-C6-C7 -146°; C6-C7-C8-C9 169°,0.000
2,C4-C5-C6-C7 -33°; C6-C7-C8-C9 -115°,0.040
3,C4-C5-C6-C7 34°; C6-C7-C8-C9 45°,0.072

N[C@H]1COCC[C@@]1(N)CCO:

conformer,shape,ΔE (eV)
1,H12-N1-C2-C3 59°; C6-C7-N8-H21 60°; C6-C7-C9-C10 173°; C7-C9-C10-O11 -81°; C9-C10-O11-H27 14°; N1 on C2 axial; N8 on C7 axial; C9 on C7 equatorial; hydrogen bond O11-H···N1 1.89 Å,0.000
2,H12-N1-C2-C3 167°; C6-C7-N8-H21 -56°; C6-C7-C9-C10 -49°; C7-C9-C10-O11 -61°; C9-C10-O11-H27 34°; N1 on C2 equatorial; N8 on C7 equatorial; C9 on C7 axial; hydrogen bond O11-H···N8 1.96 Å,0.043
3,H12-N1-C2-C3 70°; C6-C7-N8-H21 170°; C6-C7-C9-C10 55°; C7-C9-C10-O11 83°; C9-C10-O11-H27 -60°; N1 on C2 axial; N8 on C7 axial; C9 on C7 equatorial; hydrogen bond O11-H···N1 1.84 Å,0.101
4,H12-N1-C2-C3 72°; C6-C7-N8-H21 -180°; C6-C7-C9-C10 171°; C7-C9-C10-O11 60°; C9-C10-O11-H27 60°; N1 on C2 axial; N8 on C7 axial; C9 on C7 equatorial; hydrogen bond N8-H···O11 2.19 Å,0.105
5,H12-N1-C2-C3 -45°; C6-C7-N8-H21 171°; C6-C7-C9-C10 166°; C7-C9-C10-O11 60°; C9-C10-O11-H27 178°; N1 on C2 axial; N8 on C7 axial; C9 on C7 equatorial; hydrogen bond N8-H···O11 2.10 Å,0.121

C[C@H](CN)[C@@H]1CCc2ncc(S(=O)(=O)NC(F)(F)F)cc21:

conformer,shape,ΔE (eV)
1,C1-C2-C3-N4 172°; C2-C3-N4-H28 171°; C1-C2-C5-C6 51°; C10-C11-S12-O13 -23°; C11-S12-N15-C16 53°,0.000
2,C1-C2-C3-N4 177°; C2-C3-N4-H28 82°; C1-C2-C5-C6 54°; C10-C11-S12-O13 -30°; C11-S12-N15-C16 91°,0.015
3,C1-C2-C3-N4 62°; C2-C3-N4-H28 70°; C1-C2-C5-C6 53°; C10-C11-S12-O13 164°; C11-S12-N15-C16 -90°,0.015
4,C1-C2-C3-N4 59°; C2-C3-N4-H28 -73°; C1-C2-C5-C6 -177°; C10-C11-S12-O13 164°; C11-S12-N15-C16 -89°,0.022
5,C1-C2-C3-N4 60°; C2-C3-N4-H28 -74°; C1-C2-C5-C6 -177°; C10-C11-S12-O13 -27°; C11-S12-N15-C16 91°,0.031

C=CCOC(=O)[C@H](O)Cc1ccccc1:

conformer,shape,ΔE (eV)
1,C1-C2-C3-O4 -121°; C2-C3-O4-C5 172°; C3-O4-C5-O6 6°; O4-C5-C7-O8 -179°; C5-C7-O8-H22 -3°; hydrogen bond O8-H···O6 2.04 Å,0.000
2,C1-C2-C3-O4 -115°; C2-C3-O4-C5 -80°; C3-O4-C5-O6 3°; O4-C5-C7-O8 -177°; C5-C7-O8-H22 -6°; hydrogen bond O8-H···O6 2.05 Å,0.011
3,C1-C2-C3-O4 -6°; C2-C3-O4-C5 170°; C3-O4-C5-O6 3°; O4-C5-C7-O8 -155°; C5-C7-O8-H22 -25°; hydrogen bond O8-H···O6 2.14 Å,0.039
4,C1-C2-C3-O4 12°; C2-C3-O4-C5 -154°; C3-O4-C5-O6 -2°; O4-C5-C7-O8 22°; C5-C7-O8-H22 -39°,0.068

O=C(CC(F)(F)F)/N=C/O:

conformer,shape,ΔE (eV)
1,O1-C2-C3-C4 0°; C2-C3-C4-F5 61°; O1-C2-N8-C9 27°; N8-C9-O10-H14 2°,0.000
2,O1-C2-C3-C4 -115°; C2-C3-C4-F5 -70°; O1-C2-N8-C9 38°; N8-C9-O10-H14 1°,0.005
3,O1-C2-C3-C4 -105°; C2-C3-C4-F5 55°; O1-C2-N8-C9 41°; N8-C9-O10-H14 -178°,0.187
4,O1-C2-C3-C4 2°; C2-C3-C4-F5 180°; O1-C2-N8-C9 0°; N8-C9-O10-H14 -180°,0.193

C=C[C@H](F)C=O:

conformer,shape,ΔE (eV)
1,C1-C2-C3-F4 2°; C2-C3-C5-O6 -74°,0.000
2,C1-C2-C3-F4 -131°; C2-C3-C5-O6 -82°,0.046
3,C1-C2-C3-F4 145°; C2-C3-C5-O6 -80°,0.053
4,C1-C2-C3-F4 3°; C2-C3-C5-O6 122°,0.092